# Electron affinities of radicals, calculated (gas phase, 298.15 K, from a machine-learned potential, ±2 kJ/mol)

radical	anion	electron affinity (kJ/mol)
[O]c1cccc(-c2ccccc2)c1C(F)(F)F	[O-]c1cccc(-c2ccccc2)c1C(F)(F)F	281.2
C=Cc1nc2ccc(C([O])=O)cc2[nH]1	C=Cc1nc2ccc(C(=O)[O-])cc2[nH]1	351.3
C=CC1=Nc2ccc(C(=O)O)cc2[N]1	C=Cc1nc2ccc(C(=O)O)cc2[n-]1	339.1
C[Si](C)(C)CP([O])(=O)O	C[Si](C)(C)CP(=O)([O-])O	405.4
CN(C)C=C[S]	CN(C)C=C[S-]	152.7
[C]#CC1CCCC(C(C)(C)C)N1	[C-]#CC1CCCC(C(C)(C)C)N1	296.4
C#CC1CCCC(C(C)(C)C)[N]1	C#CC1CCCC(C(C)(C)C)[N-]1	122.9
O=C([N]CC(F)(F)F)OCCO	O=C([N-]CC(F)(F)F)OCCO	348.4
[O]CCOC(=O)NCC(F)(F)F	O=C(NCC(F)(F)F)OCC[O-]	215.6
C[C](C)C(=O)CCC(=O)CN	C[C-](C)C(=O)CCC(=O)CN	181.9
CC(C)C(=O)[CH]CC(=O)CN	CC(C)C(=O)[CH-]CC(=O)CN	219.8
CC(C)C(=O)C[CH]C(=O)CN	CC(C)C(=O)C[CH-]C(=O)CN	225.4
CC(C)C(=O)CCC(=O)[CH]N	CC(C)C(=O)CCC(=O)[CH-]N	120.5
CC(C)C(=O)CCC(=O)C[NH]	CC(C)C(=O)CCC(=O)C[NH-]	134.4
O=C[CH]Cc1cccc([N+](=O)[O-])c1	O=C[CH-]Cc1cccc([N+](=O)[O-])c1	230.6